Bond dissociation enthalpies (computed, isolated molecules, 298.15 K, machine-learned potential, ±0.6 kcal/mol):

O=C(OCC(F)(F)F)c1cccc(C2CC2)c1:

bond: radicals formed | bond dissociation enthalpy (kcal/mol)
C-O: [O]C(=O)c1cccc(C2CC2)c1 + [CH2]C(F)(F)F | 87.6
C-C: [CH2]OC(=O)c1cccc(C2CC2)c1 + F[C](F)F | 96.1
C-H: O=C(OCC(F)(F)F)c1cccc([C]2CC2)c1 + [H] | 98.0
C-H: O=C(O[CH]C(F)(F)F)c1cccc(C2CC2)c1 + [H] | 99.5
C-O: O=[C]c1cccc(C2CC2)c1 + [O]CC(F)(F)F | 100.2
C-H: O=C(OCC(F)(F)F)c1cccc(C2[CH]C2)c1 + [H] | 109.0
C-C: O=[C]OCC(F)(F)F + [c]1cccc(C2CC2)c1 | 109.6
C-H: O=C(OCC(F)(F)F)c1cc[c]c(C2CC2)c1 + [H] | 112.3
C-H: O=C(OCC(F)(F)F)c1c[c]cc(C2CC2)c1 + [H] | 112.8
C-C: O=C(OCC(F)(F)F)c1c[c]ccc1 + [CH]1CC1 | 113.3
C-H: O=C(OCC(F)(F)F)c1[c]c(C2CC2)ccc1 + [H] | 114.0
C-H: O=C(OCC(F)(F)F)c1[c]ccc(C2CC2)c1 + [H] | 114.3
C-F: O=C(OC[C](F)F)c1cccc(C2CC2)c1 + [F] | 127.4

COP(=O)(OC)C(C)C[N+](=O)[O-]:

C-N: [CH2]C(C)P(=O)(OC)OC + O=[N+][O-] | 61.1
C-C: C[CH]P(=O)(OC)OC + [CH2][N+](=O)[O-] | 87.9
C-P: CO[P](=O)OC + C[CH]C[N+](=O)[O-] | 89.2
C-C: COP(=O)([CH]C[N+](=O)[O-])OC + [CH3] | 89.7
C-O: [CH3] + COP([O])(=O)C(C)C[N+](=O)[O-] | 90.9
C-H: COP(=O)(OC)[C](C)C[N+](=O)[O-] + [H] | 95.1
C-H: COP(=O)(OC)C(C)[CH][N+](=O)[O-] + [H] | 95.5
C-H: [CH2]OP(=O)(OC)C(C)C[N+](=O)[O-] + [H] | 100.1
C-H: [CH2]C(C[N+](=O)[O-])P(=O)(OC)OC + [H] | 102.0
O-P: C[O] + CO[P](=O)C(C)C[N+](=O)[O-] | 110.3